**Enthalpies of isomers (computed, isolated molecules, 298.15 K)**

C6H10N2O3 (±0.2 kcal/mol)

isomer	relative enthalpy (kcal/mol)
C=C[C@H](CN)O/C=C\[N+](=O)[O-]	2.8
C=C[C@H](CN)O/C=C/[N+](=O)[O-]	0.0

C12H17N3OS (±0.7 kcal/mol)

isomer	relative enthalpy (kcal/mol)
c1cc(CN2CC[C@H]3SCOC[C@@H]3C2)cnn1	59.1
CS[C@H]1COCCC[C@@H]1/N=C/c1cccnn1	62.2
Nc1nc(C(=O)N[C@H]2CC[C@H]3CC[C@H]3C2)cs1	9.0
CSc1c(O)cccc1/C=N/C1(NN)CCC1	58.1
CC(=O)c1cc2c(c(N)c1NN)CCSCC2	26.8
CC(=O)N[C@H]1CCC[C@@H](/N=C/c2cccs2)N1	8.9
CSc1cccc(NC(=O)N[C@H]2CCCN2)c1	0.0
O=C(Nc1ccsc1)[C@H]1CCC[C@@H]2NCN[C@@H]21	10.4

C12H16N2O2 (±0.3 kcal/mol)

isomer	relative enthalpy (kcal/mol)
Cc1ccc(/C=N\OC(=O)CN(C)C)cc1	2.0
Cc1ccc(/C=N/OC(=O)CN(C)C)cc1	0.0

C11H13NO3S (±0.3 kcal/mol)

isomer	relative enthalpy (kcal/mol)
CO[C@](O)(Cc1ccc(C#N)cc1)[S@@](C)=O	0.6
CO[C@](O)(Cc1ccc(C#N)cc1)[S@](C)=O	0.0